Geometry (calculated, isolated molecules, Å, at the energy minimum)

C1O[C@H]1[C@H]1CO1, C4H6O2

12
C1O[C@H]1[C@H]1CO1 C4H6O2
C -0.767 0.661 1.301
O 0.597 1.046 1.496
C 0.089 0.981 0.163
C 0.707 -0.060 -0.703
C 0.135 -1.393 -0.872
O -0.031 -0.391 -1.880
H -0.982 -0.373 1.535
H -1.496 1.388 1.634
H -0.034 1.949 -0.311
H 1.772 0.063 -0.869
H 0.783 -2.214 -1.149
H -0.771 -1.657 -0.345

Rotational constants (GHz): 9.641, 2.503, 2.403

C1O[C@H]1[C@@H]1CO1, C4H6O2

12
C1O[C@H]1[C@@H]1CO1 C4H6O2
C 0.805 -1.723 0.415
O -0.067 -1.202 1.423
C -0.195 -0.710 0.089
C 0.197 0.710 -0.094
C -0.805 1.722 -0.413
O 0.066 1.207 -1.425
H 0.624 -2.755 0.145
H 1.841 -1.427 0.512
H -1.099 -1.012 -0.429
H 1.101 1.011 0.425
H -0.626 2.753 -0.139
H -1.841 1.424 -0.510

Rotational constants (GHz): 11.008, 2.361, 2.142

CC(=O)[C@H]1CO1, C4H6O2

12
CC(=O)[C@H]1CO1 C4H6O2
C -0.651 1.292 0.690
C 0.685 0.691 0.359
O 1.724 1.075 0.848
C 0.719 -0.424 -0.640
C -0.136 -1.604 -0.461
O -0.450 -0.619 -1.436
H -1.397 0.524 0.890
H -1.007 1.855 -0.172
H -0.543 1.951 1.545
H 1.664 -0.539 -1.155
H -0.812 -1.650 0.384
H 0.205 -2.552 -0.853

Rotational constants (GHz): 6.907, 2.887, 2.371

C[C@H]1CO1, C3H6O

10
C[C@H]1CO1 C3H6O
C -0.660 1.007 0.329
C 0.503 0.077 0.176
C 0.352 -1.251 -0.412
O 0.930 -0.179 -1.164
H -0.347 2.039 0.179
H -1.428 0.769 -0.404
H -1.088 0.922 1.328
H 1.328 0.224 0.865
H 1.039 -2.043 -0.145
H -0.628 -1.564 -0.751

Rotational constants (GHz): 18.205, 6.748, 6.012